Enthalpies of isomers of C9H10F2OS, calculated (gas phase, 298.15 K, ±0.2 kcal/mol):

| isomer | enthalpy above the lowest of these (kcal/mol) |
| --- | --- |
| C[S@@](=O)[C@@H](c1ccccc1)C(F)F | 0.0 |
| C[S@@](=O)[C@H](c1ccccc1)C(F)F | 0.1 |